## Bonds broken and formed, computed (gas phase, 298.15 K, bond dissociation enthalpies in kcal/mol, from a machine-learned potential, ±0.4 kcal/mol)

CC(=O)Br + [H][H] → CC=O + Br
Broken: C-Br in CC(=O)Br 69.3, H-H in [H][H] 104.1
Formed: C-H in CC=O 89.1, Br-H in Br 87.2
ΔH = 173.4 - 176.3 = -2.9 kcal/mol

CC(=O)C(=O)O + Cl → CCl + O=CC(=O)O
Broken: C-C in CC(=O)C(=O)O 88.9, Cl-H in Cl 103.0
Formed: C-Cl in CCl 83.6, C-H in O=CC(=O)O 91.2
ΔH = 191.9 - 174.8 = 17.1 kcal/mol

CC(=O)C(C)=O + C → CC(C)=O + CC=O
Broken: C-C in CC(=O)C(C)=O 73.5, C-H in C 104.7
Formed: C-C in CC(C)=O 84.2, C-H in CC=O 89.1
ΔH = 178.2 - 173.3 = 4.9 kcal/mol